Enthalpies of homolysis of CC(C)CC=CC(=O)O, computed (isolated molecules, 298.15 K, ±0.02 eV)

bond: radicals formed; enthalpy of homolysis (eV)
C-C: methyl radical ([CH3]) + C[CH]CC=CC(=O)O; 3.860
C-C: isopropyl radical (C[CH]C) + [CH2]C=CC(=O)O; 3.121
C-C: [CH2]C(C)C + [CH]=CC(=O)O; 4.493
C-C: [CH]=CCC(C)C + O=[C]O; 4.590
C-O: CC(C)CC=C[C]=O + hydroxyl radical ([OH]); 4.706
C-H: [CH2]C(C)CC=CC(=O)O + hydrogen atom ([H]); 4.416
C-H: C[C](C)CC=CC(=O)O + hydrogen atom ([H]); 4.217
C-H: CC(C)[CH]C=CC(=O)O + hydrogen atom ([H]); 3.632
C-H: CC(C)C[C]=CC(=O)O + hydrogen atom ([H]); 4.704
C-H: CC(C)CC=[C]C(=O)O + hydrogen atom ([H]); 4.891
O-H: CC(C)CC=CC([O])=O + hydrogen atom ([H]); 4.743